# Tautomeric equilibria (calculated, gas phase, 298.15 K, from a machine-learned potential, ±0.018 eV)

tautomer A: tautomer B; ΔH (A to B) (eV); ΔG (A to B) (eV)
NCCC(O)=CC1CO1: NCCC(=O)CC1CO1; -0.285; -0.312
NCCC(O)=CC1CO1: NCC=C(O)CC1CO1; 0.007; -0.001
O=C(O)C=C(O)CF: O=C(C=C(O)O)CF; 0.282; 0.284
O=C(O)C=C(O)CF: O=C(O)CC(=O)CF; 0.111; 0.063
O=C(O)C=C(O)CF: O=C(O)CC(O)=CF; 0.526; 0.501
O=C(O)C=C(O)CF: OC(O)=CC(O)=CF; 1.239; 1.214
O=CC=C(O)CC(=O)O: O=CCC(=O)C=C(O)O; 0.299; 0.300
O=CC=C(O)CC(=O)O: O=CCC(=O)CC(=O)O; 0.101; 0.051
O=CC=C(O)CC(=O)O: O=C(C=CO)C=C(O)O; 0.242; 0.296
O=CC=C(O)CC(=O)O: O=C(O)C=C(O)C=CO; -0.027; 0.015
OC(=CC1CCC1)CS: OC(C=S)CC1CCC1; 0.176; 0.186
OC(=CC1CCC1)CS: O=C(CS)CC1CCC1; -0.386; -0.399
OC(=CC1CCC1)CS: OC(=CS)CC1CCC1; -0.142; -0.138
OC(=CCl)CBr: O=C(CCl)CBr; -0.239; -0.254
OC(=CCl)CBr: OC(=CBr)CCl; 0.050; 0.053
OC(=CF)C[SiH3]: OC(=C[SiH3])CF; -0.078; -0.069
OC(=CF)C[SiH3]: O=C(CF)C[SiH3]; -0.458; -0.480